**Calculated conformers (gas phase, atoms numbered as in the SMILES, hydrogens last, ±0.1 kcal/mol)**

**COc1ccc(Cc2cccc(C=O)c2)cc1**

conformer	shape	energy above the lowest (kcal/mol)
1	C1-O2-C3-C4 -1°; C5-C6-C7-C8 -120°; C6-C7-C8-C9 51°; C11-C12-C13-O14 -180°	0.00
2	C1-O2-C3-C4 -179°; C5-C6-C7-C8 -64°; C6-C7-C8-C9 -58°; C11-C12-C13-O14 179°	0.01
3	C1-O2-C3-C4 0°; C5-C6-C7-C8 116°; C6-C7-C8-C9 122°; C11-C12-C13-O14 1°	0.11
4	C1-O2-C3-C4 0°; C5-C6-C7-C8 -64°; C6-C7-C8-C9 -62°; C11-C12-C13-O14 179°	0.12
5	C1-O2-C3-C4 -179°; C5-C6-C7-C8 69°; C6-C7-C8-C9 70°; C11-C12-C13-O14 179°	0.14

**COC(C[N+](=O)[O-])(OC)B(O)O**

conformer	shape	energy above the lowest (kcal/mol)
1	C1-O2-C3-C4 -171°; O2-C3-C4-N5 -173°; C3-C4-N5-O6 127°; O2-C3-O8-C9 56°; O2-C3-B10-O11 -58°; hydrogen bond O12-H···O8 2.16 Å	0.00
2	C1-O2-C3-C4 -180°; O2-C3-C4-N5 -176°; C3-C4-N5-O6 -61°; O2-C3-O8-C9 57°; O2-C3-B10-O11 128°; hydrogen bond O11-H···O8 2.18 Å	3.01
3	C1-O2-C3-C4 -174°; O2-C3-C4-N5 40°; C3-C4-N5-O6 -118°; O2-C3-O8-C9 50°; O2-C3-B10-O11 111°; hydrogen bond O11-H···O8 2.07 Å; hydrogen bond O12-H···O7 1.87 Å	3.02
4	C1-O2-C3-C4 58°; O2-C3-C4-N5 168°; C3-C4-N5-O6 54°; O2-C3-O8-C9 -57°; O2-C3-B10-O11 71°; hydrogen bond O12-H···O8 2.13 Å	4.55
5	C1-O2-C3-C4 179°; O2-C3-C4-N5 43°; C3-C4-N5-O6 -113°; O2-C3-O8-C9 179°; O2-C3-B10-O11 -84°; hydrogen bond O11-H···O7 1.79 Å	6.50

**O=C1OC[C@H](CF)[C@@H]1[N+](=O)[O-]**

conformer	shape	energy above the lowest (kcal/mol)
1	C4-C5-C6-F7 60°; C5-C8-N9-O10 -74°	0.00
2	C4-C5-C6-F7 65°; C5-C8-N9-O10 -66°	0.83
3	C4-C5-C6-F7 174°; C5-C8-N9-O10 104°	2.59
4	C4-C5-C6-F7 -46°; C5-C8-N9-O10 -80°	3.23

**O[C@H](Cl)/C=C/Br**

conformer	shape	energy above the lowest (kcal/mol)
1	H7-O1-C2-Cl3 -62°; O1-C2-C4-C5 -1°	0.00
2	H7-O1-C2-Cl3 -58°; O1-C2-C4-C5 -127°	0.41
3	H7-O1-C2-Cl3 -63°; O1-C2-C4-C5 133°	1.24

**CSc1cccc(C(=O)OCCl)c1**

conformer	shape	energy above the lowest (kcal/mol)
1	C1-S2-C3-C4 179°; C6-C7-C8-O9 178°; C7-C8-O10-C11 -180°; C8-O10-C11-Cl12 176°	0.00
2	C1-S2-C3-C4 -179°; C6-C7-C8-O9 2°; C7-C8-O10-C11 -180°; C8-O10-C11-Cl12 -175°	0.10
3	C1-S2-C3-C4 0°; C6-C7-C8-O9 0°; C7-C8-O10-C11 -180°; C8-O10-C11-Cl12 179°	0.57
4	C1-S2-C3-C4 1°; C6-C7-C8-O9 -180°; C7-C8-O10-C11 180°; C8-O10-C11-Cl12 -179°	0.57
5	C1-S2-C3-C4 56°; C6-C7-C8-O9 0°; C7-C8-O10-C11 179°; C8-O10-C11-Cl12 -179°	1.64

**NCc1cnc(S)c(B(O)OC(N)=O)c1**

conformer	shape	energy above the lowest (kcal/mol)
1	H16-N1-C2-C3 -58°; N1-C2-C3-C4 -93°; N5-C6-S7-H21 0°; C6-C8-B9-O10 -180°; C8-B9-O10-H22 -180°; hydrogen bond O10-H···O14 1.85 Å	0.00
2	H16-N1-C2-C3 -69°; N1-C2-C3-C4 -39°; N5-C6-S7-H21 -25°; C6-C8-B9-O10 -15°; C8-B9-O10-H22 1°; hydrogen bond N13-H···O10 1.96 Å	6.47
3	H16-N1-C2-C3 -61°; N1-C2-C3-C4 -101°; N5-C6-S7-H21 -25°; C6-C8-B9-O10 -14°; C8-B9-O10-H22 1°; hydrogen bond N13-H···O10 1.95 Å	6.75
4	H16-N1-C2-C3 -64°; N1-C2-C3-C4 131°; N5-C6-S7-H21 -3°; C6-C8-B9-O10 141°; C8-B9-O10-H22 176°	7.30
5	H16-N1-C2-C3 60°; N1-C2-C3-C4 103°; N5-C6-S7-H21 -166°; C6-C8-B9-O10 -141°; C8-B9-O10-H22 -175°	9.56